## Computed conformers (isolated molecules, atoms numbered as in the SMILES, hydrogens last, ±0.1 kcal/mol)

### COC(=O)N(O)c1nccc(N)c1NO

conformer: shape | ΔE (kcal/mol)
1: C1-O2-C3-O4 1°; O2-C3-N5-O6 -14°; C3-N5-O6-H19 -112°; C3-N5-C7-N8 114°; C10-C11-N12-H22 -17°; hydrogen bond O6-H···N8 1.96 Å; hydrogen bond N12-H···O15 2.25 Å; hydrogen bond O15-H···O4 1.94 Å | 0.00
2: C1-O2-C3-O4 0°; O2-C3-N5-O6 19°; C3-N5-O6-H19 119°; C3-N5-C7-N8 -122°; C10-C11-N12-H22 149°; hydrogen bond O6-H···N8 1.96 Å; hydrogen bond N12-H···O15 2.17 Å; hydrogen bond O15-H···O4 1.92 Å | 2.32
3: C1-O2-C3-O4 1°; O2-C3-N5-O6 -10°; C3-N5-O6-H19 -114°; C3-N5-C7-N8 118°; C10-C11-N12-H22 -17°; hydrogen bond O6-H···N8 1.93 Å; hydrogen bond N12-H···O15 2.01 Å; hydrogen bond N14-H···O4 1.99 Å | 5.59
4: C1-O2-C3-O4 10°; O2-C3-N5-O6 -175°; C3-N5-O6-H19 -15°; C3-N5-C7-N8 20°; C10-C11-N12-H22 -168°; hydrogen bond O6-H···O4 1.96 Å | 6.37
5: C1-O2-C3-O4 -1°; O2-C3-N5-O6 10°; C3-N5-O6-H19 117°; C3-N5-C7-N8 -119°; C10-C11-N12-H22 13°; hydrogen bond O6-H···N8 1.93 Å; hydrogen bond O15-H···O4 1.99 Å | 7.78

### COC(=O)N(O)c1snc(Oc2csc(/C=N/O)c2)c1SC

1: C1-O2-C3-O4 0°; O2-C3-N5-O6 19°; C3-N5-O6-H26 -146°; C3-N5-C7-S8 -3°; N9-C10-O11-C12 -2° | 0.00
2: C1-O2-C3-O4 0°; O2-C3-N5-O6 19°; C3-N5-O6-H26 -144°; C3-N5-C7-S8 -3°; N9-C10-O11-C12 0° | 0.57
3: C1-O2-C3-O4 4°; O2-C3-N5-O6 -166°; C3-N5-O6-H26 -9°; C3-N5-C7-S8 -111°; N9-C10-O11-C12 -2°; hydrogen bond O6-H···O4 1.93 Å | 2.13
4: C1-O2-C3-O4 1°; O2-C3-N5-O6 -169°; C3-N5-O6-H26 -7°; C3-N5-C7-S8 -106°; N9-C10-O11-C12 -1°; hydrogen bond O6-H···O4 1.93 Å | 3.19
5: C1-O2-C3-O4 -4°; O2-C3-N5-O6 166°; C3-N5-O6-H26 10°; C3-N5-C7-S8 109°; N9-C10-O11-C12 -1°; hydrogen bond O6-H···O4 1.92 Å | 3.66

### COC(=O)N(O)c1snc(Oc2csc(/C=N\O)c2)c1SC

1: C1-O2-C3-O4 4°; O2-C3-N5-O6 -165°; C3-N5-O6-H26 -10°; C3-N5-C7-S8 -113°; N9-C10-O11-C12 4°; hydrogen bond O6-H···O4 1.93 Å | 0.00
2: C1-O2-C3-O4 4°; O2-C3-N5-O6 -166°; C3-N5-O6-H26 -9°; C3-N5-C7-S8 -111°; N9-C10-O11-C12 -7°; hydrogen bond O6-H···O4 1.92 Å | 0.95
3: C1-O2-C3-O4 4°; O2-C3-N5-O6 -166°; C3-N5-O6-H26 -10°; C3-N5-C7-S8 -110°; N9-C10-O11-C12 5°; hydrogen bond O6-H···O4 1.92 Å | 1.89
4: C1-O2-C3-O4 1°; O2-C3-N5-O6 -172°; C3-N5-O6-H26 -8°; C3-N5-C7-S8 -12°; N9-C10-O11-C12 0°; hydrogen bond O6-H···O4 1.92 Å | 2.45
5: C1-O2-C3-O4 0°; O2-C3-N5-O6 -172°; C3-N5-O6-H26 -8°; C3-N5-C7-S8 -12°; N9-C10-O11-C12 0°; hydrogen bond O6-H···O4 1.92 Å | 2.82